Calculated geometry and vibrations (gas phase, Å, at the energy minimum)

CC(C)(C)/C=C\C=N\c1cccs1, C11H15NS:

28
CC(C)(C)/C=C\C=N\c1cccs1 C11H15NS
C -0.7837 -0.7730 2.2051
C -0.1931 0.6400 2.2694
C -1.1146 1.6326 1.5520
C -0.1017 1.0506 3.7408
C 1.2076 0.6780 1.6880
C 1.6277 0.3859 0.4435
C 0.8159 -0.0535 -0.6720
N 1.3702 -0.3244 -1.7999
C 0.5970 -0.7608 -2.8593
C 1.0906 -1.0202 -4.1115
C 0.0956 -1.4579 -5.0236
C -1.1416 -1.5300 -4.4528
S -1.1221 -1.0661 -2.8011
H -0.9297 -1.1138 1.1819
H -1.7527 -0.7902 2.7064
H -0.1285 -1.4862 2.7051
H -0.7100 2.6431 1.6106
H -2.0984 1.6309 2.0241
H -1.2459 1.3862 0.5000
H -1.0906 1.0436 4.1996
H 0.5364 0.3629 4.2971
H 0.3122 2.0549 3.8393
H 1.9818 0.9847 2.3840
H 2.6829 0.4700 0.2163
H -0.2616 -0.1497 -0.5361
H 2.1363 -0.8921 -4.3422
H 0.2874 -1.7116 -6.0543
H -2.0675 -1.8341 -4.9106

Frequencies (harmonic, cm-1): 24, 46, 55, 96, 164, 173, 214, 238, 244, 275, 296, 304, 337, 377, 384, 421, 449, 489, 545, 592, 616, 646, 701, 720, 758, 773, 778, 849, 869, 917, 917, 949, 950, 960, 971, 1006, 1052, 1056, 1056, 1101, 1135, 1193, 1244, 1247, 1252, 1255, 1310, 1360, 1391, 1403, 1403, 1431, 1445, 1473, 1486, 1490, 1491, 1510, 1511, 1523, 1572, 1621, 1673, 3027, 3032, 3035, 3081, 3104, 3106, 3107, 3112, 3124, 3128, 3139, 3180, 3220, 3234, 3252
Zero-point energy: 146.8 kcal/mol
Entropy at 298.15 K (vibrations below 60 cm^-1 counted as 60): 486.3 J/(mol K)
Rotational constants (GHz): 1.853, 0.297, 0.271

CC(C)(C)/C=C\C=N\c1ccncc1, C12H16N2:

30
CC(C)(C)/C=C\C=N\c1ccncc1 C12H16N2
C -2.1928 0.6877 -1.1336
C -1.1171 1.7207 -1.4871
C -1.7881 2.8638 -2.2517
C -0.0561 1.0910 -2.3960
C -0.4866 2.3053 -0.2371
C 0.1939 1.6970 0.7494
C 0.5000 0.2814 0.8605
N 1.1530 -0.1538 1.8733
C 1.3748 -1.5375 1.9552
C 2.6429 -2.0049 2.2936
C 2.8455 -3.3736 2.3843
N 1.8886 -4.2889 2.1944
C 0.6731 -3.8259 1.8971
C 0.3637 -2.4779 1.7634
H -1.7797 -0.1750 -0.6145
H -2.9559 1.1305 -0.4937
H -2.6761 0.3316 -2.0445
H -2.5538 3.3422 -1.6397
H -1.0581 3.6218 -2.5380
H -2.2628 2.4893 -3.1587
H -0.5210 0.7450 -3.3204
H 0.7121 1.8201 -2.6531
H 0.4340 0.2398 -1.9271
H -0.6083 3.3782 -0.1265
H 0.5672 2.2944 1.5715
H 0.1811 -0.3992 0.0707
H 3.4470 -1.3064 2.4731
H 3.8266 -3.7590 2.6297
H -0.0991 -4.5724 1.7602
H -0.6481 -2.1653 1.5452

Frequencies (harmonic, cm-1): 31, 48, 52, 92, 154, 190, 217, 230, 246, 269, 288, 299, 337, 376, 385, 392, 417, 449, 522, 565, 608, 673, 684, 749, 762, 778, 845, 866, 872, 917, 950, 951, 963, 975, 994, 1002, 1006, 1018, 1056, 1057, 1080, 1101, 1133, 1230, 1243, 1248, 1253, 1254, 1265, 1312, 1352, 1365, 1403, 1404, 1430, 1442, 1449, 1487, 1490, 1491, 1511, 1512, 1522, 1526, 1603, 1635, 1642, 1688, 3028, 3034, 3037, 3084, 3105, 3107, 3108, 3114, 3124, 3129, 3137, 3170, 3176, 3181, 3196, 3211
Zero-point energy: 160.5 kcal/mol
Entropy at 298.15 K (vibrations below 60 cm^-1 counted as 60): 489.5 J/(mol K)
Rotational constants (GHz): 1.765, 0.275, 0.260